**Reaction enthalpies from bond strengths, calculated (isolated molecules, 298.15 K, bond dissociation enthalpies in kJ/mol, ±2 kJ/mol)**

OCCCCCCCc1ccccc1 + water (O) -> ethylene glycol (OCCO) + CCCCCc1ccccc1; broken C-C in OCCCCCCCc1ccccc1 372.1, O-H in water (O) 496.4; formed C-O in ethylene glycol (OCCO) 400.5, C-H in CCCCCc1ccccc1 424.2; ΔH 868.5 - 824.7 = 43.8 kJ/mol

CC(=O)N=CS(C)(=O)=O + hydrogen bromide (Br) -> CC(=O)Br + CS(=O)(=O)C=N; broken C-N in CC(=O)N=CS(C)(=O)=O 312.9, Br-H in hydrogen bromide (Br) 364.7; formed C-Br in CC(=O)Br 290.0, N-H in CS(=O)(=O)C=N 378.3; ΔH 677.6 - 668.3 = 9.3 kJ/mol